**Bonds broken and formed (calculated, isolated molecules, 298.15 K, bond dissociation enthalpies in kJ/mol, ±2 kJ/mol)**

O=C(OC[N+](=O)[O-])c1cccc(F)c1 + chlorine (ClCl) → hydrogen chloride (Cl) + O=C(OC[N+](=O)[O-])c1cc(F)ccc1Cl; broken H-C in O=C(OC[N+](=O)[O-])c1cccc(F)c1 480, Cl-Cl in chlorine (ClCl) 242; formed H-Cl in hydrogen chloride (Cl) 431, C-Cl in O=C(OC[N+](=O)[O-])c1cc(F)ccc1Cl 390; ΔH 722 - 821 = -99 kJ/mol

C=CCNC=CS(C)(=O)=O + bromine (BrBr) → C=CCNBr + CS(=O)(=O)C=CBr; broken N-C in C=CCNC=CS(C)(=O)=O 447, Br-Br in bromine (BrBr) 192; formed N-Br in C=CCNBr 210, C-Br in CS(=O)(=O)C=CBr 331; ΔH 639 - 541 = 98 kJ/mol

C#Cc1ccc(C(=O)OC)o1 + chloromethane (CCl) → C#Cc1cc(C)c(C(=O)OC)o1 + hydrogen chloride (Cl); broken C-H in C#Cc1ccc(C(=O)OC)o1 507, C-Cl in chloromethane (CCl) 350; formed C-C in C#Cc1cc(C)c(C(=O)OC)o1 471, H-Cl in hydrogen chloride (Cl) 431; ΔH 857 - 902 = -45 kJ/mol